Reaction energies, calculated (gas phase, 298.15 K, ±0.6 kcal/mol)

reaction: type, heat of reaction (kcal/mol), ΔG (kcal/mol)
ClCc1cnc[nH]1 + ClCl = ClCc1cnc(Cl)[nH]1 + Cl: chlorination of the aromatic ring, -27.2, -26.7
ClCc1cnc[nH]1 + O[N+](=O)[O-] = O=[N+]([O-])c1nc[nH]c1CCl + O: nitration of the aromatic ring with nitric acid, -28.9, -27.0
ClCc1cnc[nH]1 + O[N+](=O)[O-] = O=[N+]([O-])c1ncc(CCl)[nH]1 + O: nitration of the aromatic ring with nitric acid, -25.7, -24.2
ClCc1cnc[nH]1 + O = OCc1cnc[nH]1 + Cl: exchange of chlorine for hydroxyl, 5.0, 5.6
Clc1cnc[nH]1 + O[N+](=O)[O-] = O=[N+]([O-])c1nc[nH]c1Cl + O: nitration of the aromatic ring with nitric acid, -24.9, -23.5
Clc1cnc[nH]1 + O[N+](=O)[O-] = O=[N+]([O-])c1ncc(Cl)[nH]1 + O: nitration of the aromatic ring with nitric acid, -25.5, -24.2
Clc1cnc[nH]1 + ClCl = Clc1nc[nH]c1Cl + Cl: chlorination of the aromatic ring, -26.9, -26.5
Clc1cnc[nH]1 + ClCl = Clc1cnc(Cl)[nH]1 + Cl: chlorination of the aromatic ring, -26.9, -26.5
FC(F)(F)c1ccc(-c2cnc[nH]2)cc1 + ClCl = FC(F)(F)c1ccc(-c2[nH]cnc2Cl)cc1 + Cl: chlorination of the aromatic ring, -27.7, -26.9
FC(F)(F)c1ccc(-c2cnc[nH]2)cc1 + ClCl = FC(F)(F)c1ccc(-c2cnc[nH]2)c(Cl)c1 + Cl: chlorination of the aromatic ring, -27.9, -27.0
FC(F)(F)c1ccc(-c2cnc[nH]2)cc1 + O[N+](=O)[O-] = O=[N+]([O-])c1cc(C(F)(F)F)ccc1-c1cnc[nH]1 + O: nitration of the aromatic ring with nitric acid, -25.3, -23.4
FC(F)(F)c1ccc(-c2cnc[nH]2)cc1 + C = Cc1ccc(-c2cnc[nH]2)cc1 + FC(F)F: exchange of groups with methane, 5.2, 2.6